Computed conformers (gas phase, atoms numbered as in the SMILES, hydrogens last, ±0.004 eV)

**O=C/C=C\c1ccccc1**

conformer: shape | relative energy (eV)
1: O1-C2-C3-C4 180°; C3-C4-C5-C6 91° | 0.000
2: O1-C2-C3-C4 7°; C3-C4-C5-C6 175° | 0.040

**NC(=O)c1ccc2ccc([N+](=O)[O-])nc2c1**

1: H17-N1-C2-O3 164°; N1-C2-C4-C5 162°; C9-C10-N11-O12 1° | 0.000
2: H17-N1-C2-O3 -9°; N1-C2-C4-C5 23°; C9-C10-N11-O12 1° | 0.065

**COC(=O)[C@@H]1C=CCC[C@H]1c1ccco1**

1: C1-O2-C3-O4 -1°; O2-C3-C5-C6 -81°; C9-C10-C11-C12 -131° | 0.000
2: C1-O2-C3-O4 -1°; O2-C3-C5-C6 78°; C9-C10-C11-C12 117° | 0.018
3: C1-O2-C3-O4 -1°; O2-C3-C5-C6 88°; C9-C10-C11-C12 -124° | 0.041
4: C1-O2-C3-O4 3°; O2-C3-C5-C6 -125°; C9-C10-C11-C12 17° | 0.050
5: C1-O2-C3-O4 -2°; O2-C3-C5-C6 -63°; C9-C10-C11-C12 -104° | 0.063